**Calculated effects of one substituent (isolated molecules, 298.15 K, machine-learned potential, ±0.5 kcal/mol)**

Bond dissociation enthalpy:

substituent: molecule | product | bond dissociation enthalpy (kcal/mol)
methylsulfonyl: CN(C)CC(=O)N(C)CS(C)(=O)=O | CN(C)[CH]C(=O)N(C)CS(C)(=O)=O + [H] | 82.3
methoxy: COCN(C)C(=O)CN(C)C | COCN(C)C(=O)[CH]N(C)C + [H] | 82.9
nitro: CN(C)CC(=O)N(C)C[N+](=O)[O-] | CN(C)[CH]C(=O)N(C)C[N+](=O)[O-] + [H] | 83.3
methylthio: CSCN(C)C(=O)CN(C)C | CSCN(C)C(=O)[CH]N(C)C + [H] | 83.6
carboxymethyl: CN(C)CC(=O)N(C)CCC(=O)O | CN(C)[CH]C(=O)N(C)CCC(=O)O + [H] | 83.6
acetamido: CC(=O)NCN(C)C(=O)CN(C)C | CC(=O)NCN(C)C(=O)[CH]N(C)C + [H] | 83.7
mercapto: CN(C)CC(=O)N(C)CS | CN(C)[CH]C(=O)N(C)CS + [H] | 83.7
dihydroxyboryl: CN(C)CC(=O)N(C)CB(O)O | CN(C)[CH]C(=O)N(C)CB(O)O + [H] | 83.7
trifluoromethyl: CN(C)CC(=O)N(C)CC(F)(F)F | CN(C)[CH]C(=O)N(C)CC(F)(F)F + [H] | 83.9
phenyl: CN(C)CC(=O)N(C)Cc1ccccc1 | CN(C)[CH]C(=O)N(C)Cc1ccccc1 + [H] | 84.1
aminomethyl: CN(C)CC(=O)N(C)CCN | CN(C)[CH]C(=O)N(C)CCN + [H] | 84.1
vinyl: C=CCN(C)C(=O)CN(C)C | C=CCN(C)C(=O)[CH]N(C)C + [H] | 84.4
methyl: CCN(C)C(=O)CN(C)C | CCN(C)C(=O)[CH]N(C)C + [H] | 84.4
ethynyl: C#CCN(C)C(=O)CN(C)C | C#CCN(C)C(=O)[CH]N(C)C + [H] | 84.5
cyclopropyl: CN(C)CC(=O)N(C)CC1CC1 | CN(C)[CH]C(=O)N(C)CC1CC1 + [H] | 84.5
ethyl: CCCN(C)C(=O)CN(C)C | CCCN(C)C(=O)[CH]N(C)C + [H] | 84.6
isopropyl: CC(C)CN(C)C(=O)CN(C)C | CC(C)CN(C)C(=O)[CH]N(C)C + [H] | 84.7
trimethylsilyl: CN(C)CC(=O)N(C)C[Si](C)(C)C | CN(C)[CH]C(=O)N(C)C[Si](C)(C)C + [H] | 84.8
methoxycarbonyl: COC(=O)CN(C)C(=O)CN(C)C | COC(=O)CN(C)C(=O)[CH]N(C)C + [H] | 85.9
hydroxymethyl: CN(C)CC(=O)N(C)CCO | CN(C)[CH]C(=O)N(C)CCO + [H] | 87.4

Proton affinity:

substituent: molecule | product | proton affinity (kcal/mol)
hydroxy: OCPOC(F)(F)F | OC[PH2+]OC(F)(F)F | 194.8
H: CPOC(F)(F)F | C[PH2+]OC(F)(F)F | 199.1
4-chlorophenyl: FC(F)(F)OPCc1ccc(Cl)cc1 | FC(F)(F)O[PH2+]Cc1ccc(Cl)cc1 | 202.5
isopropyl: CC(C)CPOC(F)(F)F | CC(C)C[PH2+]OC(F)(F)F | 204.0
hydroxymethyl: OCCPOC(F)(F)F | OCC[PH2+]OC(F)(F)F | 205.3
4-methoxyphenyl: COc1ccc(CPOC(F)(F)F)cc1 | COc1ccc(C[PH2+]OC(F)(F)F)cc1 | 208.0

4-cyanophenyl: CCC(O)(C#N)Cc1ccc(C#N)cc1 | CCC(O)(C#[NH+])Cc1ccc(C#N)cc1 | 188.0
H: CCC(C)(O)C#N | CCC(C)(O)C#[NH+] | 190.0
vinyl: C=CCC(O)(C#N)CC | C=CCC(O)(C#[NH+])CC | 190.9
ethyl: CCCC(O)(C#N)CC | CCCC(O)(C#[NH+])CC | 192.0
dihydroxyboryl: CCC(O)(C#N)CB(O)O | CCC(O)(C#[NH+])CB(O)O | 193.0
trimethylsilyl: CCC(O)(C#N)C[Si](C)(C)C | CCC(O)(C#[NH+])C[Si](C)(C)C | 193.8